# Computed proton affinities (isolated molecules, 298.15 K, machine-learned potential, ±2 kJ/mol)

## C=Cc1nc(N)cs1

ion formed: atom, proton affinity (kJ/mol)
C=Cc1[nH+]c(N)cs1: N, 926.3
C=Cc1nc([NH3+])cs1: N, 872.9

## OCOc1cccc(C(F)(F)F)c1

OC[OH+]c1cccc(C(F)(F)F)c1: O, 757.5
[OH2+]COc1cccc(C(F)(F)F)c1: O, 753.9

## CC=CC(=O)C[N+](=O)[O-]

CC=CC(=[OH+])C[N+](=O)[O-]: O, 835.5

## C=COC(=O)Cc1ccc(C)cc1

C=COC(=[OH+])Cc1ccc(C)cc1: O, 854.0

## C#CCCS(C)=O

C#CCCS(C)=[OH+]: O, 899.0

## C#CCNC(=O)CS

C#CCNC(=[OH+])CS: O, 879.9
C#CCNC(=O)C[SH2+]: S, 791.2

## CSc1cocc1C(C)(C)C

C[SH+]c1cocc1C(C)(C)C: S, 837.9

## CCc1ncc(Cc2ccccc2)cn1

CCc1ncc(Cc2ccccc2)c[nH+]1: N, 943.2

## NCCOC(=O)c1cccc(C2CC2)c1

[NH3+]CCOC(=O)c1cccc(C2CC2)c1: N, 956.3
NCCOC(=[OH+])c1cccc(C2CC2)c1: O, 880.5

## C=CCSC=CC(N)=O

C=CCSC=CC(N)=[OH+]: O, 914.0
C=CC[SH+]C=CC(N)=O: S, 813.6

## Fc1ccc(N2C=CNC=C2)cc1

Fc1ccc([NH+]2C=CNC=C2)cc1: N, 929.4
Fc1ccc(N2C=C[NH2+]C=C2)cc1: N, 915.2

## CS(=O)(=O)c1nc(C(F)(F)F)co1

CS(=O)(=O)c1[nH+]c(C(F)(F)F)co1: N, 817.1
CS(=O)(=[OH+])c1nc(C(F)(F)F)co1: O, 762.9